# Bond strengths (calculated, isolated molecules, 298.15 K, some bonds left out, from a machine-learned potential, ±0.6 kcal/mol)

## CNC1(B(O)O)CCC(S(C)(=O)=O)CS1

bond: radicals formed; bond dissociation enthalpy (kcal/mol)
- C-N: C[NH] + CS(=O)(=O)C1CC[C](B(O)O)SC1; 70.3
- C-S: CNC1(B(O)O)CC[CH]CS1 + C[S](=O)=O; 71.1
- C-S: CNC1(B(O)O)CCC([S](=O)=O)CS1 + [CH3]; 71.2
- C-N: [CH3] + CS(=O)(=O)C1CCC([NH])(B(O)O)SC1; 81.6
- C-B: CN[C]1CCC(S(C)(=O)=O)CS1 + O[B]O; 92.9
- C-H: [CH2]NC1(B(O)O)CCC(S(C)(=O)=O)CS1 + [H]; 94.1
- C-H: CNC1(B(O)O)CCC(S(C)(=O)=O)[CH]S1 + [H]; 94.2
- C-H: CNC1(B(O)O)CC[C](S(C)(=O)=O)CS1 + [H]; 95.7
- N-H: C[N]C1(B(O)O)CCC(S(C)(=O)=O)CS1 + [H]; 95.7
- C-H: CNC1(B(O)O)[CH]CC(S(C)(=O)=O)CS1 + [H]; 98.6
- C-H: [CH2]S(=O)(=O)C1CCC(NC)(B(O)O)SC1 + [H]; 104.8
- O-H: CNC1(B([O])O)CCC(S(C)(=O)=O)CS1 + [H]; 108.3
- B-O: CNC1([B]O)CCC(S(C)(=O)=O)CS1 + [OH]; 152.0

## CNC1(C(=O)OCF)CCCCCO1

- C-N: C[NH] + O=C(OCF)[C]1CCCCCO1; 69.9
- C-N: [CH3] + [NH]C1(C(=O)OCF)CCCCCO1; 82.6
- C-C: CN[C]1CCCCCO1 + O=[C]OCF; 83.1
- C-O: CNC1([C]=O)CCCCCO1 + [O]CF; 90.9
- C-H: [CH2]NC1(C(=O)OCF)CCCCCO1 + [H]; 93.6
- C-H: CNC1(C(=O)OCF)CCCC[CH]O1 + [H]; 95.5
- N-H: C[N]C1(C(=O)OCF)CCCCCO1 + [H]; 97.1
- C-H: CNC1(C(=O)OCF)CC[CH]CCO1 + [H]; 97.2
- C-H: CNC1(C(=O)OCF)[CH]CCCCO1 + [H]; 97.5
- C-H: CNC1(C(=O)OCF)CCC[CH]CO1 + [H]; 97.6
- C-H: CNC1(C(=O)OCF)C[CH]CCCO1 + [H]; 98.2
- C-H: CNC1(C(=O)O[CH]F)CCCCCO1 + [H]; 100.0
- C-F: [CH2]OC(=O)C1(NC)CCCCCO1 + [F]; 113.3

## CNC1(C(C)=O)CCCCC1OC(F)(F)F

- C-C: CN[C]1CCCCC1OC(F)(F)F + C[C]=O; 73.5
- C-N: C[NH] + CC(=O)[C]1CCCCC1OC(F)(F)F; 74.6
- C-N: [CH3] + CC(=O)C1([NH])CCCCC1OC(F)(F)F; 82.3
- C-C: CNC1([C]=O)CCCCC1OC(F)(F)F + [CH3]; 83.2
- C-H: [CH2]NC1(C(C)=O)CCCCC1OC(F)(F)F + [H]; 93.0
- C-H: [CH2]C(=O)C1(NC)CCCCC1OC(F)(F)F + [H]; 97.1
- N-H: C[N]C1(C(C)=O)CCCCC1OC(F)(F)F + [H]; 97.8
- C-H: CNC1(C(C)=O)[CH]CCCC1OC(F)(F)F + [H]; 98.9
- C-H: CNC1(C(C)=O)C[CH]CCC1OC(F)(F)F + [H]; 99.0
- C-H: CNC1(C(C)=O)CCC[CH]C1OC(F)(F)F + [H]; 99.3
- C-H: CNC1(C(C)=O)CCCC[C]1OC(F)(F)F + [H]; 99.6
- C-H: CNC1(C(C)=O)CC[CH]CC1OC(F)(F)F + [H]; 99.7
- C-O: CNC1(C(C)=O)[CH]CCCC1 + [O]C(F)(F)F; 101.5
- C-O: CNC1(C(C)=O)CCCCC1[O] + F[C](F)F; 104.1
- C-F: CNC1(C(C)=O)CCCCC1O[C](F)F + [F]; 127.4